Acidities of C=C(C=CP(C)C)CO, calculated (gas phase, 298.15 K, ±0.5 kcal/mol)

ion formed	atom	deprotonation enthalpy (kcal/mol)
C=C(C=CP(C)C)C[O-]	O	368.8